Computed dissociation curves (gas phase, molecules kept rigid in the shapes that they have in contact, zero with the same shapes far apart, ±0.1 kcal/mol)

**CP(C)CCCl and CSC (dimethyl sulfide), Cl···S**

| distance (Å) | energy (kcal/mol) |
| --- | --- |
| 3.60 | -3.4 |
| 3.80 | -4.6 |
| 4.00 | -4.9 |
| 4.20 | -4.7 |
| 4.40 | -4.3 |
| 4.70 | -3.6 |
| 5.00 | -2.9 |
| 5.50 | -2.1 |
| 6.00 | -1.4 |
| 7.00 | -0.7 |
| 8.00 | -0.4 |
| 10.00 | -0.1 |

**C=C (ethylene) and Cc1ccccc1 (toluene), C···C**

| distance (Å) | energy (kcal/mol) |
| --- | --- |
| 3.21 | -1.3 |
| 3.41 | -2.5 |
| 3.61 | -2.8 |
| 3.81 | -2.6 |
| 4.01 | -2.3 |
| 4.31 | -1.8 |
| 4.61 | -1.3 |
| 5.11 | -0.8 |
| 5.61 | -0.4 |
| 6.61 | -0.2 |
| 7.61 | -0.1 |
| 9.61 | 0.0 |

**CNC(C)=O (N-methylacetamide) and C=CC=O (acrolein), H···O**

| distance (Å) | energy (kcal/mol) |
| --- | --- |
| 1.64 | -2.8 |
| 1.84 | -5.8 |
| 2.04 | -6.5 |
| 2.24 | -6.1 |
| 2.44 | -5.4 |
| 2.74 | -4.2 |
| 3.04 | -3.2 |
| 3.54 | -2.1 |
| 4.04 | -1.4 |
| 5.04 | -0.7 |
| 6.04 | -0.4 |
| 8.04 | -0.2 |

**O=CCl and c1ccncc1 (pyridine), C···N**

| distance (Å) | energy (kcal/mol) |
| --- | --- |
| 2.39 | -2.6 |
| 2.59 | -4.8 |
| 2.79 | -5.3 |
| 2.99 | -5.0 |
| 3.19 | -4.4 |
| 3.49 | -3.4 |
| 3.79 | -2.5 |
| 4.29 | -1.6 |
| 4.79 | -1.0 |
| 5.79 | -0.4 |
| 6.79 | -0.2 |
| 8.79 | -0.1 |

**NCCC=S and FC(F)F (fluoroform), S···C**

| distance (Å) | energy (kcal/mol) |
| --- | --- |
| 3.39 | -4.1 |
| 3.59 | -4.8 |
| 3.79 | -5.0 |
| 3.99 | -4.9 |
| 4.19 | -4.6 |
| 4.49 | -4.0 |
| 4.79 | -3.4 |
| 5.29 | -2.4 |
| 5.79 | -1.6 |
| 6.79 | -0.7 |
| 7.79 | -0.3 |
| 9.79 | -0.1 |

**C[C@@H](CN)CCl and Fc1ccccc1 (fluorobenzene), C···C**

| distance (Å) | energy (kcal/mol) |
| --- | --- |
| 3.23 | -2.0 |
| 3.43 | -3.9 |
| 3.63 | -4.3 |
| 3.83 | -4.1 |
| 4.03 | -3.6 |
| 4.33 | -2.8 |
| 4.63 | -2.1 |
| 5.13 | -1.3 |
| 5.63 | -0.8 |
| 6.63 | -0.4 |
| 7.63 | -0.2 |
| 9.63 | -0.1 |